Computed reaction thermochemistry (isolated molecules, 298.15 K, machine-learned potential, ±0.7 kcal/mol):

| reaction | heat of reaction (kcal/mol) | ΔG (kcal/mol) | log10 K |
| --- | --- | --- | --- |
| C#CNC1(P(C)C)CCCS1 + ClCl -> C#CNC1(P(C)C)SCCC1Cl + Cl | -27.5 | -26.3 | 19.3 |
| C#CNC1(P(C)C)CCCS1 + ClCl -> C#CNC1(P(C)C)CCC(Cl)S1 + Cl | -30.6 | -29.7 | 21.8 |
| C#CNC1(P(C)C)CCCS1 + [H][H] -> C=CNC1(P(C)C)CCCS1 | -45.6 | -36.8 | 27.0 |
| C#CNC1(P(C)C)CCCS1 + OO -> C#CNC1(P(C)C)CCCS1=O + O | -53.1 | -51.5 | 37.8 |
| C=CCc1cc(C(O)CN)sc1C(C)Cl -> C=CCc1cc(C(O)CN)sc1C=C + Cl | 13.3 | 2.4 | -1.8 |
| C=CCc1cc(C(O)CN)sc1C(C)Cl + BrBr -> CC(Cl)c1sc(C(O)CN)cc1CC(Br)CBr | -28.7 | -17.0 | 12.5 |
| C=CCc1cc(C(O)CN)sc1C(C)Cl + ClCl -> C=CC(Cl)c1cc(C(O)CN)sc1C(C)Cl + Cl | -27.3 | -26.8 | 19.6 |
| C=CCc1cc(C(O)CN)sc1C(C)Cl + ClCl -> C=CCc1c(C(C)Cl)sc(C(O)CN)c1Cl + Cl | -29.9 | -29.2 | 21.4 |
| C=CCc1cc(C(O)CN)sc1C(C)Cl + O -> CC(O)Cc1cc(C(O)CN)sc1C(C)Cl | -11.7 | -0.4 | 0.3 |
| C=CCc1cc(C(O)CN)sc1C(C)Cl + Br -> CC(Br)Cc1cc(C(O)CN)sc1C(C)Cl | -19.5 | -8.0 | 5.9 |
| C=CCc1cc(C(O)CN)sc1C(C)Cl -> C=CCc1cc(C=CN)sc1C(C)Cl + O | 3.6 | -7.9 | 5.8 |
| C=CCc1cc(C(O)CN)sc1C(C)Cl + C=CC=C -> CC(Cl)c1sc(C(O)CN)cc1CC1CC=CCC1 | -39.9 | -24.8 | 18.2 |
| CS(=O)(=O)c1cc(F)[nH]n1 + ClCl -> CS(=O)(=O)c1n[nH]c(F)c1Cl + Cl | -21.3 | -20.8 | 15.3 |
| CS(=O)(=O)c1cc(F)[nH]n1 + ClCl -> O=S(=O)(CCl)c1cc(F)[nH]n1 + Cl | -23.0 | -22.4 | 16.4 |
| CS(=O)(=O)c1cc(F)[nH]n1 + O[N+](=O)[O-] -> CS(=O)(=O)c1n[nH]c(F)c1[N+](=O)[O-] + O | -17.9 | -16.1 | 11.8 |
| CS(=O)(=O)CC(N=O)c1cccs1 + ClCl -> CS(=O)(=O)C(Cl)C(N=O)c1cccs1 + Cl | -22.8 | -22.2 | 16.3 |
| CS(=O)(=O)CC(N=O)c1cccs1 + O[N+](=O)[O-] -> CS(=O)(=O)CC(N=O)c1sccc1[N+](=O)[O-] + O | -26.2 | -24.2 | 17.7 |
| CS(=O)(=O)CC(N=O)c1cccs1 + C -> CC(N=O)c1cccs1 + CS(C)(=O)=O | 1.7 | -0.9 | 0.7 |
| CS(=O)(=O)CC(N=O)c1cccs1 + O[N+](=O)[O-] -> CS(=O)(=O)CC(N=O)c1ccc([N+](=O)[O-])s1 + O | -24.5 | -22.9 | 16.8 |
| CS(=O)(=O)CC(N=O)c1cccs1 + ClCl -> CS(=O)(=O)CC(N=O)c1cc(Cl)cs1 + Cl | -26.4 | -26.0 | 19.0 |
| CS(=O)(=O)CC(N=O)c1cccs1 + ClCl -> CS(=O)(=O)CC(Cl)(N=O)c1cccs1 + Cl | -24.7 | -23.6 | 17.3 |
| CS(=O)(=O)CC(N=O)c1cccs1 + ClCl -> CS(=O)(=O)CC(N=O)c1ccc(Cl)s1 + Cl | -24.4 | -24.0 | 17.6 |
| CS(=O)(=O)CC(N=O)c1cccs1 + C -> CCS(C)(=O)=O + O=NCc1cccs1 | 4.4 | 0.9 | -0.7 |
| COC(=O)C(N)C(=O)OC + C -> COC(=O)C(C)N + COC=O | 5.6 | 3.3 | -2.4 |
| COC(=O)C(N)C(=O)OC + ClCl -> COC(=O)C(N)C(=O)OCCl + Cl | -27.8 | -27.0 | 19.8 |
| COC(=O)C(N)C(=O)OC + C -> COC(=O)CN + COC(C)=O | 0.8 | -2.5 | 1.8 |
| COC(=O)C(N)C(=O)OC + O -> CO + COC(=O)C(N)C(=O)O | 4.3 | 3.5 | -2.5 |
| COC(=O)C(N)C(=O)OC + ClCl -> COC(=O)C(N)(Cl)C(=O)OC + Cl | -26.9 | -26.1 | 19.2 |
| O=Cc1coc(C=NO)n1 + CO -> COC(O)c1coc(C=NO)n1 | -9.8 | 2.8 | -2.0 |
| O=Cc1coc(C=NO)n1 + ClCl -> O=Cc1nc(C=NO)oc1Cl + Cl | -24.5 | -24.0 | 17.6 |
| O=Cc1coc(C=NO)n1 + [H][H] -> OCc1coc(C=NO)n1 | -16.6 | -7.6 | 5.5 |
| O=Cc1coc(C=NO)n1 + OO -> O=C(O)c1coc(C=NO)n1 + O | -86.4 | -84.8 | 62.2 |
| O=Cc1coc(C=NO)n1 + O -> ON=Cc1nc(C(O)O)co1 | -4.9 | 6.3 | -4.6 |
| O=Cc1coc(C=NO)n1 + [H][H] -> O=Cc1coc(CNO)n1 | -14.9 | -6.5 | 4.8 |
| O=Cc1coc(C=NO)n1 + C -> C=O + Cc1coc(C=NO)n1 | 8.3 | 7.6 | -5.6 |
| O=Cc1coc(C=NO)n1 + C#N -> N#CC(O)c1coc(C=NO)n1 | -10.3 | 0.6 | -0.5 |